Isomers of C8H14Si, calculated (gas phase, 298.15 K, ±0.4 kcal/mol)

isomer	enthalpy above the lowest of these (kcal/mol)
C=C(C)[C@H]1CCC=C1[SiH3]	0.0
C=CC[C@H]1CCC=C1[SiH3]	3.2
C#C[C@H]1C[C@@H]1[Si](C)(C)C	7.5
[SiH3]C1=CCC[C@H]1C1CC1	8.5
C#C[C@@H]1CC[C@@H]([SiH3])CC1	14.2
CC#C[C@H]1CC[C@@H]([SiH3])C1	15.8
C=C(/C=C/[SiH3])C1CCC1	20.1
C=C(C)/C(=C/[SiH3])C1CC1	21.7
C=CC/C(=C\[SiH3])C1CC1	26.6
[SiH3]/C=C/[C@H]1C[C@@H]1C1CC1	32.9